Conformers, computed (gas phase, atoms numbered as in the SMILES, hydrogens last, ±0.1 kcal/mol):

**Cc1ccc(/C=C\OP(=O)(O)O)cc1**

conformer: shape | ΔE (kcal/mol)
1: C4-C5-C6-C7 0°; C6-C7-O8-P9 -158°; C7-O8-P9-O10 -40°; O8-P9-O11-H22 -153°; O8-P9-O12-H23 95° | 0.00
2: C4-C5-C6-C7 -178°; C6-C7-O8-P9 -162°; C7-O8-P9-O10 -39°; O8-P9-O11-H22 94°; O8-P9-O12-H23 -154° | 0.00
3: C4-C5-C6-C7 27°; C6-C7-O8-P9 100°; C7-O8-P9-O10 59°; O8-P9-O11-H22 -32°; O8-P9-O12-H23 -116° | 0.58
4: C4-C5-C6-C7 -6°; C6-C7-O8-P9 -166°; C7-O8-P9-O10 179°; O8-P9-O11-H22 96°; O8-P9-O12-H23 -167° | 0.98

**CS(=O)(=O)/C=C/[C@H](O)CCO**

1: C1-S2-C5-C6 115°; C5-C6-C7-O8 8°; C6-C7-O8-H18 -165°; C6-C7-C9-C10 -167°; C7-C9-C10-O11 -60°; hydrogen bond O8-H···O11 1.94 Å | 0.00
2: C1-S2-C5-C6 115°; C5-C6-C7-O8 7°; C6-C7-O8-H18 -165°; C6-C7-C9-C10 -173°; C7-C9-C10-O11 -61°; hydrogen bond O8-H···O11 1.95 Å | 0.19
3: C1-S2-C5-C6 113°; C5-C6-C7-O8 -124°; C6-C7-O8-H18 59°; C6-C7-C9-C10 177°; C7-C9-C10-O11 -76°; hydrogen bond O11-H···O8 2.02 Å | 2.49
4: C1-S2-C5-C6 -115°; C5-C6-C7-O8 -4°; C6-C7-O8-H18 -69°; C6-C7-C9-C10 -172°; C7-C9-C10-O11 -69°; hydrogen bond O11-H···O8 2.11 Å | 2.61
5: C1-S2-C5-C6 -117°; C5-C6-C7-O8 7°; C6-C7-O8-H18 72°; C6-C7-C9-C10 -53°; C7-C9-C10-O11 -54° | 2.86

**CS(=O)(=O)/C=C\[C@H](O)CCO**

1: C1-S2-C5-C6 -89°; C5-C6-C7-O8 -81°; C6-C7-O8-H18 72°; C6-C7-C9-C10 179°; C7-C9-C10-O11 -75°; hydrogen bond O8-H···O4 2.00 Å; hydrogen bond O11-H···O8 2.00 Å | 0.00
2: C1-S2-C5-C6 160°; C5-C6-C7-O8 -85°; C6-C7-O8-H18 72°; C6-C7-C9-C10 180°; C7-C9-C10-O11 -74°; hydrogen bond O8-H···O3 2.01 Å; hydrogen bond O11-H···O8 2.00 Å | 0.74
3: C1-S2-C5-C6 -84°; C5-C6-C7-O8 -85°; C6-C7-O8-H18 72°; C6-C7-C9-C10 -172°; C7-C9-C10-O11 66°; hydrogen bond O8-H···O4 2.05 Å | 0.91
4: C1-S2-C5-C6 -80°; C5-C6-C7-O8 -94°; C6-C7-O8-H18 73°; C6-C7-C9-C10 -64°; C7-C9-C10-O11 -57°; hydrogen bond O8-H···O4 2.28 Å | 1.00
5: C1-S2-C5-C6 -85°; C5-C6-C7-O8 27°; C6-C7-O8-H18 -70°; C6-C7-C9-C10 -166°; C7-C9-C10-O11 65°; hydrogen bond O8-H···O4 1.87 Å | 1.12

**CC(C)[C@H]1CCN(Cc2ccccc2)C1**

1: C1-C2-C4-C5 -173°; C6-N7-C8-C9 -177°; N7-C8-C9-C10 52° | 0.00
2: C1-C2-C4-C5 -173°; C6-N7-C8-C9 -67°; N7-C8-C9-C10 127° | 0.07
3: C1-C2-C4-C5 -62°; C6-N7-C8-C9 175°; N7-C8-C9-C10 121° | 0.56
4: C1-C2-C4-C5 -67°; C6-N7-C8-C9 176°; N7-C8-C9-C10 125° | 0.56
5: C1-C2-C4-C5 -67°; C6-N7-C8-C9 67°; N7-C8-C9-C10 -124° | 0.97

**N#CC[P@]([C@H]1OC[C@@H]1B(O)O)[C@H](C(=O)O)S(=O)(=O)c1cccnc1**

1: C2-C3-P4-C5 -87°; C3-P4-C5-O6 -38°; C7-C8-B9-O10 -69°; C8-B9-O10-H31 178°; C8-B9-O11-H32 4° | 0.00
2: C2-C3-P4-C5 61°; C3-P4-C5-O6 63°; C7-C8-B9-O10 -150°; C8-B9-O10-H31 -2°; C8-B9-O11-H32 -2°; hydrogen bond O10-H···O17 1.85 Å | 1.10
3: C2-C3-P4-C5 33°; C3-P4-C5-O6 72°; C7-C8-B9-O10 8°; C8-B9-O10-H31 1°; C8-B9-O11-H32 177° | 1.26
4: C2-C3-P4-C5 160°; C3-P4-C5-O6 74°; C7-C8-B9-O10 -55°; C8-B9-O10-H31 -178°; C8-B9-O11-H32 180° | 2.98
5: C2-C3-P4-C5 55°; C3-P4-C5-O6 63°; C7-C8-B9-O10 -61°; C8-B9-O10-H31 -179°; C8-B9-O11-H32 -180° | 4.03

**CC(=O)N(C(=O)O)c1c(C#N)nc(S(C)(=O)=O)nc1S(C)(=O)=O**

1: C1-C2-N4-C5 175°; C2-N4-C5-O6 -174°; N4-C5-O7-H27 -1°; C2-N4-C8-C9 92°; N12-C13-S14-C15 10°; hydrogen bond O7-H···O3 1.64 Å | 0.00
2: C1-C2-N4-C5 169°; C2-N4-C5-O6 -169°; N4-C5-O7-H27 -4°; C2-N4-C8-C9 -85°; N12-C13-S14-C15 177°; hydrogen bond O7-H···O3 1.62 Å | 0.73
3: C1-C2-N4-C5 9°; C2-N4-C5-O6 -7°; N4-C5-O7-H27 176°; C2-N4-C8-C9 -85°; N12-C13-S14-C15 10° | 1.47
4: C1-C2-N4-C5 -9°; C2-N4-C5-O6 12°; N4-C5-O7-H27 -180°; C2-N4-C8-C9 -107°; N12-C13-S14-C15 8° | 2.27